Bond strengths, calculated (isolated molecules, 298.15 K, some bonds left out, ±2 kJ/mol)

N#CC1(N)CC1[N+](=O)[O-]:

bond: radicals formed | bond dissociation enthalpy (kJ/mol)
C-C: [C]#N + N[C]1CC1[N+](=O)[O-] | 483.2
C-N: N#C[C]1CC1[N+](=O)[O-] + [NH2] (amino radical) | 379.4
N-H: N#CC1([NH])CC1[N+](=O)[O-] + [H] (hydrogen atom) | 417.9
C-H: N#CC1(N)[CH]C1[N+](=O)[O-] + [H] (hydrogen atom) | 464.4
C-H: N#CC1(N)C[C]1[N+](=O)[O-] + [H] (hydrogen atom) | 464.6

CC(C)C1CCCC1S:

C-C: [CH3] (methyl radical) + C[CH]C1CCCC1S | 368.4
C-C: C[CH]C (isopropyl radical) + SC1[CH]CCC1 | 352.3
C-S: CC(C)C1[CH]CCC1 + [SH] (sulfanyl radical) | 302.5
C-H: [CH2]C(C)C1CCCC1S + [H] (hydrogen atom) | 425.1
C-H: C[C](C)C1CCCC1S + [H] (hydrogen atom) | 404.7
C-H: CC(C)[C]1CCCC1S + [H] (hydrogen atom) | 392.6
C-H: CC(C)C1[CH]CCC1S + [H] (hydrogen atom) | 405.4
C-H: CC(C)C1C[CH]CC1S + [H] (hydrogen atom) | 404.3
C-H: CC(C)C1CC[CH]C1S + [H] (hydrogen atom) | 405.2
C-H: CC(C)C1CCC[C]1S + [H] (hydrogen atom) | 381.6
S-H: CC(C)C1CCCC1[S] + [H] (hydrogen atom) | 363.3

Cc1ncc(NS(=O)(=O)C2CCCCCC2)cc1Oc1nnn[nH]1:

C-C: [CH3] (methyl radical) + O=S(=O)(Nc1cn[c]c(Oc2nnn[nH]2)c1)C1CCCCCC1 | 428.5
C-N: Cc1nc[c]cc1Oc1nnn[nH]1 + [NH]S(=O)(=O)C1CCCCCC1 | 440.8
N-S: Cc1ncc([NH])cc1Oc1nnn[nH]1 + O=[S](=O)C1CCCCCC1 | 262.3
C-S: Cc1ncc(N[S](=O)=O)cc1Oc1nnn[nH]1 + [CH]1CCCCCC1 | 315.1
C-O: Cc1[c]cc(NS(=O)(=O)C2CCCCCC2)cn1 + [O]c1nnn[nH]1 | 348.2
C-O: Cc1ncc(NS(=O)(=O)C2CCCCCC2)cc1[O] + [c]1nnn[nH]1 | 374.5
C-H: [CH2]c1ncc(NS(=O)(=O)C2CCCCCC2)cc1Oc1nnn[nH]1 + [H] (hydrogen atom) | 378.5
C-H: Cc1n[c]c(NS(=O)(=O)C2CCCCCC2)cc1Oc1nnn[nH]1 + [H] (hydrogen atom) | 449.1
N-H: Cc1ncc([N]S(=O)(=O)C2CCCCCC2)cc1Oc1nnn[nH]1 + [H] (hydrogen atom) | 392.7
C-H: Cc1ncc(NS(=O)(=O)[C]2CCCCCC2)cc1Oc1nnn[nH]1 + [H] (hydrogen atom) | 389.6
C-H: Cc1ncc(NS(=O)(=O)C2[CH]CCCCC2)cc1Oc1nnn[nH]1 + [H] (hydrogen atom) | 411.1
C-H: Cc1ncc(NS(=O)(=O)C2C[CH]CCCC2)cc1Oc1nnn[nH]1 + [H] (hydrogen atom) | 402.1
C-H: Cc1ncc(NS(=O)(=O)C2CC[CH]CCC2)cc1Oc1nnn[nH]1 + [H] (hydrogen atom) | 400.2
C-H: Cc1ncc(NS(=O)(=O)C2CCCCCC2)[c]c1Oc1nnn[nH]1 + [H] (hydrogen atom) | 480.3
N-H: Cc1ncc(NS(=O)(=O)C2CCCCCC2)cc1OC1=NN=N[N]1 + [H] (hydrogen atom) | 429.0

N#CCc1ccc(N)cc1:

C-C: [C]#N + [CH2]c1ccc(N)cc1 | 446.8
C-C: [CH2]C#N + Nc1cc[c]cc1 | 401.8
C-N: N#CCc1cc[c]cc1 + [NH2] (amino radical) | 436.3
C-H: N#C[CH]c1ccc(N)cc1 + [H] (hydrogen atom) | 334.1
C-H: N#CCc1[c]cc(N)cc1 + [H] (hydrogen atom) | 472.3
C-H: N#CCc1c[c]c(N)cc1 + [H] (hydrogen atom) | 474.9
N-H: N#CCc1ccc([NH])cc1 + [H] (hydrogen atom) | 384.1

O=C(CCO)OCS:

C-C: O=[C]OCS + [CH2]CO | 404.9
C-C: [CH2]C(=O)OCS + [CH2]O | 356.1
C-O: [CH2]CC(=O)OCS + [OH] (hydroxyl radical) | 402.4
C-O: O=[C]CCO + [O]CS | 420.4
C-O: [O]C(=O)CCO + [CH2]S | 354.8
C-S: [CH2]OC(=O)CCO + [SH] (sulfanyl radical) | 312.2
C-H: O=C([CH]CO)OCS + [H] (hydrogen atom) | 402.5
C-H: O=C(C[CH]O)OCS + [H] (hydrogen atom) | 398.3
O-H: [O]CCC(=O)OCS + [H] (hydrogen atom) | 450.3
C-H: O=C(CCO)O[CH]S + [H] (hydrogen atom) | 408.2
S-H: O=C(CCO)OC[S] + [H] (hydrogen atom) | 367.4